Geometry, calculated (isolated molecules, Å, at the energy minimum):

N#C[C@]1(CO)CCS[C@H](NC(=O)N[C@H]2CCCCN2)CC1, C14H24N4O2S:

45
N#C[C@]1(CO)CCS[C@H](NC(=O)N[C@H]2CCCCN2)CC1 C14H24N4O2S
N -1.198 -3.526 -3.402
C -0.093 -3.335 -3.118
C 1.333 -3.087 -2.855
C 2.022 -3.284 -4.216
O 3.389 -2.952 -4.053
C 1.893 -4.151 -1.883
C 1.847 -3.818 -0.400
S 0.259 -3.253 0.250
C 0.477 -1.468 -0.022
N -0.578 -0.817 0.723
C -0.371 0.475 1.158
O 0.711 1.031 1.085
N -1.499 1.069 1.681
C -1.351 2.341 2.373
C -1.133 3.497 1.406
C -1.050 4.802 2.193
C -2.277 4.979 3.083
C -2.493 3.744 3.953
N -2.552 2.501 3.181
C 0.469 -1.031 -1.482
C 1.538 -1.626 -2.395
H 1.901 -4.323 -4.534
H 1.544 -2.634 -4.954
H 3.830 -3.062 -4.896
H 1.365 -5.088 -2.064
H 2.939 -4.307 -2.152
H 2.101 -4.711 0.169
H 2.588 -3.060 -0.144
H 1.417 -1.177 0.446
H -1.520 -1.055 0.460
H -2.122 0.444 2.169
H -0.500 2.298 3.062
H -1.980 3.521 0.713
H -0.227 3.326 0.829
H -0.944 5.648 1.513
H -0.152 4.784 2.816
H -3.162 5.131 2.458
H -2.173 5.865 3.713
H -1.672 3.646 4.667
H -3.413 3.830 4.530
H -3.344 2.560 2.546
H 0.607 0.053 -1.467
H -0.522 -1.227 -1.898
H 2.527 -1.545 -1.944
H 1.571 -1.009 -3.295

Rotational constants (GHz): 0.716, 0.101, 0.097

N#C[C@]1(CO)CCS[C@@H](NC(=O)N[C@@H]2CCCCN2)CC1, C14H24N4O2S:

45
N#C[C@]1(CO)CCS[C@@H](NC(=O)N[C@@H]2CCCCN2)CC1 C14H24N4O2S
N 1.328 1.555 5.594
C 0.447 1.467 4.849
C -0.646 1.332 3.870
C -1.646 2.466 4.111
O -2.223 2.313 5.393
C -1.348 -0.014 4.094
C -0.487 -1.245 3.851
S -0.385 -1.813 2.139
C 0.746 -0.652 1.303
N 0.116 -0.330 0.030
C 0.905 -0.229 -1.096
O 2.124 -0.177 -1.033
N 0.225 -0.188 -2.278
C 0.955 0.110 -3.520
C -0.057 0.377 -4.626
C -0.791 -0.898 -5.036
C 0.209 -1.997 -5.376
C 1.176 -2.204 -4.221
N 1.852 -0.946 -3.926
C 1.106 0.604 2.085
C -0.070 1.509 2.453
H -2.411 2.408 3.330
H -1.129 3.423 4.021
H -2.547 3.164 5.690
H -2.222 -0.050 3.440
H -1.708 -0.029 5.123
H 0.512 -1.133 4.274
H -0.938 -2.103 4.350
H 1.670 -1.183 1.086
H -0.835 -0.638 -0.081
H -0.768 -0.037 -2.257
H 1.568 0.994 -3.343
H -0.757 1.153 -4.308
H 0.497 0.766 -5.480
H -1.436 -1.241 -4.221
H -1.443 -0.691 -5.885
H -0.309 -2.930 -5.602
H 0.779 -1.708 -6.261
H 1.934 -2.939 -4.485
H 0.624 -2.592 -3.353
H 2.543 -1.069 -3.198
H 1.789 1.149 1.433
H 1.685 0.333 2.969
H 0.248 2.549 2.361
H -0.883 1.366 1.738

Rotational constants (GHz): 0.688, 0.106, 0.104